Calculated positions (bohr), relaxed molecules. Atoms in the order of the SMILES, hydrogens last

Nc1ccc(/C=C/C(=O)CS)cc1

| atom | x (bohr) | y (bohr) | z (bohr) |
| --- | --- | --- | --- |
| N1 | -4.438 | 7.769 | -0.673 |
| C2 | -3.136 | 5.491 | -0.809 |
| C3 | -2.208 | 4.599 | -3.112 |
| C4 | -0.831 | 2.373 | -3.206 |
| C5 | -0.321 | 0.968 | -1.028 |
| C6 | 1.143 | -1.348 | -1.240 |
| C7 | 1.991 | -2.804 | 0.659 |
| C8 | 3.492 | -5.090 | 0.121 |
| O9 | 3.907 | -5.866 | -2.004 |
| C10 | 4.523 | -6.503 | 2.384 |
| S11 | 1.983 | -7.970 | 4.163 |
| C12 | -1.266 | 1.879 | 1.271 |
| C13 | -2.642 | 4.096 | 1.385 |
| H14 | -5.595 | 7.941 | 0.825 |
| H15 | -5.279 | 8.312 | -2.288 |
| H16 | -2.565 | 5.657 | -4.824 |
| H17 | -0.129 | 1.705 | -5.007 |
| H18 | 1.613 | -1.960 | -3.140 |
| H19 | 1.639 | -2.352 | 2.622 |
| H20 | 5.886 | -7.903 | 1.761 |
| H21 | 5.413 | -5.200 | 3.709 |
| H22 | 1.116 | -9.389 | 2.259 |
| H23 | -0.939 | 0.833 | 2.995 |
| H24 | -3.353 | 4.767 | 3.182 |

C#CCC(=O)/N=C/Cl

| atom | x (bohr) | y (bohr) | z (bohr) |
| --- | --- | --- | --- |
| C1 | -3.076 | 3.219 | -0.964 |
| C2 | -2.387 | 1.085 | -1.354 |
| C3 | -1.514 | -1.501 | -1.753 |
| C4 | 0.503 | -2.238 | 0.149 |
| O5 | 0.383 | -4.096 | 1.452 |
| N6 | 2.629 | -0.622 | 0.111 |
| C7 | 3.134 | 0.564 | 2.101 |
| Cl8 | 5.739 | 2.495 | 2.290 |
| H9 | -3.695 | 5.100 | -0.650 |
| H10 | -3.059 | -2.842 | -1.578 |
| H11 | -0.697 | -1.674 | -3.638 |
| H12 | 2.040 | 0.511 | 3.836 |

O=C(O)C[C@@H](O)[C@@H](O)CCCO

| atom | x (bohr) | y (bohr) | z (bohr) |
| --- | --- | --- | --- |
| O1 | -6.398 | 0.648 | 0.494 |
| C2 | -5.336 | 2.673 | 0.436 |
| O3 | -6.518 | 4.785 | -0.319 |
| C4 | -2.655 | 3.162 | 1.225 |
| C5 | -1.060 | 0.764 | 1.342 |
| O6 | -2.089 | -1.043 | 3.019 |
| C7 | -0.589 | -0.321 | -1.304 |
| O8 | 0.699 | 1.493 | -2.796 |
| C9 | 0.704 | -2.900 | -1.254 |
| C10 | 3.131 | -3.181 | 0.291 |
| C11 | 5.451 | -1.851 | -0.747 |
| O12 | 5.363 | 0.844 | -0.500 |
| H13 | -8.231 | 4.307 | -0.723 |
| H14 | -1.820 | 4.517 | -0.074 |
| H15 | -2.739 | 4.037 | 3.091 |
| H16 | 0.771 | 1.290 | 2.132 |
| H17 | -3.817 | -1.301 | 2.492 |
| H18 | -2.413 | -0.589 | -2.232 |
| H19 | 2.393 | 1.650 | -2.124 |
| H20 | -0.662 | -4.256 | -0.521 |
| H21 | 1.083 | -3.421 | -3.217 |
| H22 | 3.590 | -5.195 | 0.366 |
| H23 | 2.812 | -2.608 | 2.249 |
| H24 | 5.637 | -2.200 | -2.764 |
| H25 | 7.151 | -2.558 | 0.180 |
| H26 | 5.541 | 1.254 | 1.257 |

C=CC[C@@H](C=C)S/C=C/[Si](C)(C)C

| atom | x (bohr) | y (bohr) | z (bohr) |
| --- | --- | --- | --- |
| C1 | 4.714 | 6.682 | -4.471 |
| C2 | 3.785 | 4.563 | -3.480 |
| C3 | 3.142 | 4.260 | -0.743 |
| C4 | 4.723 | 2.230 | 0.569 |
| C5 | 4.376 | 2.089 | 3.375 |
| C6 | 2.612 | 3.308 | 4.700 |
| S7 | 4.249 | -0.914 | -0.806 |
| C8 | 1.083 | -1.444 | -0.008 |
| C9 | -0.416 | -3.118 | -1.183 |
| Si10 | -3.705 | -3.774 | -0.136 |
| C11 | -4.531 | -1.599 | 2.521 |
| C12 | -3.967 | -7.128 | 0.933 |
| C13 | -5.911 | -3.251 | -2.844 |
| H14 | 5.045 | 8.339 | -3.318 |
| H15 | 5.162 | 6.817 | -6.458 |
| H16 | 3.479 | 2.932 | -4.680 |
| H17 | 1.140 | 3.779 | -0.544 |
| H18 | 3.443 | 6.053 | 0.232 |
| H19 | 6.718 | 2.573 | 0.167 |
| H20 | 5.665 | 0.826 | 4.343 |
| H21 | 2.479 | 3.068 | 6.723 |
| H22 | 1.271 | 4.575 | 3.821 |
| H23 | 0.428 | -0.370 | 1.613 |
| H24 | 0.366 | -4.127 | -2.797 |
| H25 | -3.278 | -1.859 | 4.137 |
| H26 | -4.423 | 0.377 | 1.941 |
| H27 | -6.458 | -1.958 | 3.158 |
| H28 | -3.458 | -8.432 | -0.579 |
| H29 | -2.716 | -7.495 | 2.529 |
| H30 | -5.896 | -7.567 | 1.521 |
| H31 | -5.849 | -1.294 | -3.486 |
| H32 | -7.854 | -3.686 | -2.309 |
| H33 | -5.415 | -4.453 | -4.445 |